Heats of reaction, calculated (gas phase, 298.15 K, machine-learned potential, ±3 kJ/mol):

reaction: type | ΔH (kJ/mol)
C=CC1C=CCCC1c1ccc([N+](=O)[O-])cc1 + methane (C) = ethylene (C=C) + CC1C=CCCC1c1ccc([N+](=O)[O-])cc1: exchange of groups with methane | 19
C=CC1C=CCCC1c1ccc([N+](=O)[O-])cc1 + chlorine (ClCl) = C=CC1C=CCCC1c1ccc([N+](=O)[O-])cc1Cl + hydrogen chloride (Cl): chlorination of the aromatic ring | -117
C=CC1C=CCCC1c1ccc([N+](=O)[O-])cc1 + 1,3-butadiene (C=CC=C) = O=[N+]([O-])c1ccc(C2CCC=CC2C2CC=CCC2)cc1: Diels-Alder reaction with 1,3-butadiene | -164
C=CC1C=CCCC1c1ccc([N+](=O)[O-])cc1 + hydrogen chloride (Cl) = CC(Cl)C1C=CCCC1c1ccc([N+](=O)[O-])cc1: addition of hydrogen chloride to the C=C bond | -74
C=CC1C=CCCC1c1ccc([N+](=O)[O-])cc1 + hydrogen bromide (Br) = C=CC1CC(Br)CCC1c1ccc([N+](=O)[O-])cc1: addition of hydrogen bromide to the C=C bond | -77
C=CC1C=CCCC1c1ccc([N+](=O)[O-])cc1 + water (O) = CC(O)C1C=CCCC1c1ccc([N+](=O)[O-])cc1: addition of water to the C=C bond | -52
C=CC1C=CCCC1c1ccc([N+](=O)[O-])cc1 + chlorine (ClCl) = C=CC1C=CCC(Cl)C1c1ccc([N+](=O)[O-])cc1 + hydrogen chloride (Cl): chlorination of a saturated carbon | -126
C=CC1C=CCCC1c1ccc([N+](=O)[O-])cc1 + bromine (BrBr) = C=CC1C(c2ccc([N+](=O)[O-])cc2)CCC(Br)C1Br: addition of bromine to the C=C bond | -119
C=CC1CCC=CC1C#CC + hydrogen bromide (Br) = C=CC1CCCC(Br)C1C#CC: addition of hydrogen bromide to the C=C bond | -75
C=CC1CCC=CC1C#CC + water (O) = C=CC1CCCC(O)C1C#CC: addition of water to the C=C bond | -55
C=CC1CCC=CC1C#CC + chlorine (ClCl) = C=CC1CCC=CC1C#CCCl + hydrogen chloride (Cl): chlorination of a saturated carbon | -104
C=CC1CCC=CC1C#CC + hydrogen ([H][H]) = CC#CC1C=CCCC1CC: hydrogenation of the C=C bond | -128
C=CC1CCC=CC1C#CC + chlorine (ClCl) = C=CC1CC(Cl)C=CC1C#CC + hydrogen chloride (Cl): chlorination of a saturated carbon | -130
C=CC1CCC=CC1C#CC + water (O) = CC#CC1C=CCCC1C(C)O: addition of water to the C=C bond | -53
C=CC1CCC=CC1C#CC + hydrogen chloride (Cl) = C=CC1CCCC(Cl)C1C#CC: addition of hydrogen chloride to the C=C bond | -69
C=CC1CCC=CC1C#CC + methane (C) = C#CC1C=CCCC1C=C + ethane (CC): exchange of groups with methane | 29
C=CC1CCC=CC1SC + hydrogen bromide (Br) = CSC1C=CCCC1CCBr: addition of hydrogen bromide to the C=C bond | -73
C=CC1CCC=CC1SC + methane (C) = ethylene (C=C) + CSC1C=CCCC1C: exchange of groups with methane | 18
C=CC1CCC=CC1SC + water (O) = C=CC1CCCC(O)C1SC: addition of water to the C=C bond | -50
C=CC1CCC=CC1SC + water (O) = CSC1C=CCCC1CCO: addition of water to the C=C bond | -36
C=CC1CCC=CC1SC + hydrogen ([H][H]) = CCC1CCC=CC1SC: hydrogenation of the C=C bond | -127
C=CC1CCC=CC1SC + bromine (BrBr) = CSC1C=CCCC1C(Br)CBr: addition of bromine to the C=C bond | -125
C=CC1CCC=CC1SC + hydrogen peroxide (OO) = C=CC1CCC=CC1S(C)=O + water (O): oxidation of the sulfur atom with hydrogen peroxide | -221
C=CC1CCC=CC1SC + 1,3-butadiene (C=CC=C) = CSC1C=CCCC1C1CC=CCC1: Diels-Alder reaction with 1,3-butadiene | -162
C=CC1CCC=CC1c1ccc(C)cc1 + nitric acid (O[N+](=O)[O-]) = C=CC1CCC=CC1c1ccc(C)c([N+](=O)[O-])c1 + water (O): nitration of the aromatic ring with nitric acid | -124
C=CC1CCC=CC1c1ccc(C)cc1 + chlorine (ClCl) = C=CC1CCC=CC1c1ccc(C)c(Cl)c1 + hydrogen chloride (Cl): chlorination of the aromatic ring | -129
C=CC1CCC=CC1c1ccc(C)cc1 + hydrogen bromide (Br) = C=CC1CCCC(Br)C1c1ccc(C)cc1: addition of hydrogen bromide to the C=C bond | -70
C=CC1CCC=CC1c1ccc(C)cc1 + chlorine (ClCl) = C=CC1C(Cl)CC=CC1c1ccc(C)cc1 + hydrogen chloride (Cl): chlorination of a saturated carbon | -131
C=CC1CCC=CC1c1ccc(C)cc1 + water (O) = C=CC1CCC(O)CC1c1ccc(C)cc1: addition of water to the C=C bond | -43
C=CC1CCC=CC1c1ccc(C)cc1 + hydrogen ([H][H]) = CCC1CCC=CC1c1ccc(C)cc1: hydrogenation of the C=C bond | -125
C=CC1CCC=CC1c1ccc(C)cc1 + bromine (BrBr) = C=CC1CCC(Br)C(Br)C1c1ccc(C)cc1: addition of bromine to the C=C bond | -121
C=CC1CCC=CC1c1ccc(C)cc1 + hydrogen bromide (Br) = Cc1ccc(C2C=CCCC2C(C)Br)cc1: addition of hydrogen bromide to the C=C bond | -85